Enthalpies of isomers (computed, gas phase, 298.15 K)

C9H15NOSi (±0.5 kcal/mol)

isomer	enthalpy above the lowest of these (kcal/mol)
CCCO[SiH2]c1ccc(N)cc1	0.0
C[Si](C)(C)[C@H]1CC[C@@H](C#N)C1=O	4.3

C8H15NO3 (±0.5 kcal/mol)

isomer	enthalpy above the lowest of these (kcal/mol)
CC(C)[C@H]1CN(C(=O)O)CCO1	0.0
COC(=O)N1CCC(CO)CC1	6.5
CC[C@H]1CN(C(=O)OC)CCO1	11.8
CC(=O)OC1CCN(CO)CC1	12.3
COC(=O)C1CCN(CO)CC1	14.9
CC(=O)ON1CCC(CO)CC1	41.4
COC1CCN(OC(C)=O)CC1	49.8
COC(=O)C1CCN(OC)CC1	50.4

C14H25N (±0.2 kcal/mol)

isomer	enthalpy above the lowest of these (kcal/mol)
CNC[C@H](C)[C@H]1CC[C@H]2C[C@H]3CCC[C@@]231	0.0
CNC[C@H](C)[C@H]1CC[C@@H]2C[C@@H]3CCC[C@@]321	0.8
CNC[C@H](C)[C@@H]1CC[C@H]2C[C@H]3CCC[C@]231	3.6

C13H19N (±0.2 kcal/mol)

isomer	enthalpy above the lowest of these (kcal/mol)
CC[C@H]1CCC[C@@H](c2ccccc2)N1	0.0
CC[C@H]1CCC[C@H](c2ccccc2)N1	2.4